Deprotonation enthalpies of C#CC1CCCC1S(C)(=O)=O (computed, gas phase, 298.15 K, ±0.5 kcal/mol)

ion formed	atom	deprotonation enthalpy (kcal/mol)
C#CC1CCCC1S([CH2-])(=O)=O	C	363.8
[C-]#CC1CCCC1S(C)(=O)=O	C	366.7
C#CC1CCC[C-]1S(C)(=O)=O	C	367.8